Calculated bond strengths (gas phase, 298.15 K, ±2 kJ/mol)

COc1ccc(C2CNC2=O)cc1:

{"bond": "C-O", "radicals_formed": "methyl radical, [CH3] + [O]c1ccc(C2CNC2=O)cc1", "bond_dissociation_enthalpy_kj_per_mol": 269.7}
{"bond": "C-O", "radicals_formed": "methoxy radical, C[O] + O=C1NCC1c1cc[c]cc1", "bond_dissociation_enthalpy_kj_per_mol": 426.4}
{"bond": "C-C", "radicals_formed": "COc1cc[c]cc1 + O=C1[CH]CN1", "bond_dissociation_enthalpy_kj_per_mol": 436.9}
{"bond": "C-H", "radicals_formed": "[CH2]Oc1ccc(C2CNC2=O)cc1 + hydrogen atom, [H]", "bond_dissociation_enthalpy_kj_per_mol": 408.5}
{"bond": "C-H", "radicals_formed": "COc1[c]cc(C2CNC2=O)cc1 + hydrogen atom, [H]", "bond_dissociation_enthalpy_kj_per_mol": 471.0}
{"bond": "C-H", "radicals_formed": "COc1c[c]c(C2CNC2=O)cc1 + hydrogen atom, [H]", "bond_dissociation_enthalpy_kj_per_mol": 469.1}
{"bond": "C-H", "radicals_formed": "COc1ccc([C]2CNC2=O)cc1 + hydrogen atom, [H]", "bond_dissociation_enthalpy_kj_per_mol": 356.6}
{"bond": "C-H", "radicals_formed": "COc1ccc(C2[CH]NC2=O)cc1 + hydrogen atom, [H]", "bond_dissociation_enthalpy_kj_per_mol": 410.3}
{"bond": "N-H", "radicals_formed": "COc1ccc(C2C[N]C2=O)cc1 + hydrogen atom, [H]", "bond_dissociation_enthalpy_kj_per_mol": 452.8}

COc1ccnc(N)c1:

{"bond": "C-O", "radicals_formed": "methyl radical, [CH3] + Nc1cc([O])ccn1", "bond_dissociation_enthalpy_kj_per_mol": 301.0}
{"bond": "C-O", "radicals_formed": "methoxy radical, C[O] + Nc1c[c]ccn1", "bond_dissociation_enthalpy_kj_per_mol": 431.2}
{"bond": "C-N", "radicals_formed": "COc1c[c]ncc1 + amino radical, [NH2]", "bond_dissociation_enthalpy_kj_per_mol": 438.3}
{"bond": "C-H", "radicals_formed": "[CH2]Oc1ccnc(N)c1 + hydrogen atom, [H]", "bond_dissociation_enthalpy_kj_per_mol": 410.8}
{"bond": "C-H", "radicals_formed": "COc1[c]cnc(N)c1 + hydrogen atom, [H]", "bond_dissociation_enthalpy_kj_per_mol": 479.4}
{"bond": "C-H", "radicals_formed": "COc1c[c]nc(N)c1 + hydrogen atom, [H]", "bond_dissociation_enthalpy_kj_per_mol": 449.0}
{"bond": "N-H", "radicals_formed": "COc1ccnc([NH])c1 + hydrogen atom, [H]", "bond_dissociation_enthalpy_kj_per_mol": 397.8}
{"bond": "C-H", "radicals_formed": "COc1[c]c(N)ncc1 + hydrogen atom, [H]", "bond_dissociation_enthalpy_kj_per_mol": 473.2}

COc1ccc(CSSC)cc1:

{"bond": "C-O", "radicals_formed": "methyl radical, [CH3] + CSSCc1ccc([O])cc1", "bond_dissociation_enthalpy_kj_per_mol": 268.6}
{"bond": "C-O", "radicals_formed": "methoxy radical, C[O] + CSSCc1cc[c]cc1", "bond_dissociation_enthalpy_kj_per_mol": 426.3}
{"bond": "C-C", "radicals_formed": "COc1cc[c]cc1 + [CH2]SSC", "bond_dissociation_enthalpy_kj_per_mol": 417.9}
{"bond": "C-S", "radicals_formed": "[CH2]c1ccc(OC)cc1 + CS[S]", "bond_dissociation_enthalpy_kj_per_mol": 202.3}
{"bond": "S-S", "radicals_formed": "COc1ccc(C[S])cc1 + C[S]", "bond_dissociation_enthalpy_kj_per_mol": 279.8}
{"bond": "C-S", "radicals_formed": "COc1ccc(CS[S])cc1 + methyl radical, [CH3]", "bond_dissociation_enthalpy_kj_per_mol": 250.8}
{"bond": "C-H", "radicals_formed": "[CH2]Oc1ccc(CSSC)cc1 + hydrogen atom, [H]", "bond_dissociation_enthalpy_kj_per_mol": 408.3}
{"bond": "C-H", "radicals_formed": "COc1[c]cc(CSSC)cc1 + hydrogen atom, [H]", "bond_dissociation_enthalpy_kj_per_mol": 478.3}
{"bond": "C-H", "radicals_formed": "COc1c[c]c(CSSC)cc1 + hydrogen atom, [H]", "bond_dissociation_enthalpy_kj_per_mol": 471.9}
{"bond": "C-H", "radicals_formed": "COc1ccc([CH]SSC)cc1 + hydrogen atom, [H]", "bond_dissociation_enthalpy_kj_per_mol": 361.0}
{"bond": "C-H", "radicals_formed": "[CH2]SSCc1ccc(OC)cc1 + hydrogen atom, [H]", "bond_dissociation_enthalpy_kj_per_mol": 401.3}

N=C(N)CF:

{"bond": "C-N", "radicals_formed": "N=[C]CF + amino radical, [NH2]", "bond_dissociation_enthalpy_kj_per_mol": 411.6}
{"bond": "C-C", "radicals_formed": "N=[C]N + [CH2]F", "bond_dissociation_enthalpy_kj_per_mol": 378.2}
{"bond": "C-F", "radicals_formed": "[CH2]C(=N)N + fluorine atom, [F]", "bond_dissociation_enthalpy_kj_per_mol": 437.4}
{"bond": "N-H", "radicals_formed": "[N]=C(N)CF + hydrogen atom, [H]", "bond_dissociation_enthalpy_kj_per_mol": 405.8}
{"bond": "N-H", "radicals_formed": "[NH]C(=N)CF + hydrogen atom, [H]", "bond_dissociation_enthalpy_kj_per_mol": 418.1}
{"bond": "C-H", "radicals_formed": "N=C(N)[CH]F + hydrogen atom, [H]", "bond_dissociation_enthalpy_kj_per_mol": 385.1}

CN(C)c1ncccc1S:

{"bond": "C-N", "radicals_formed": "methyl radical, [CH3] + C[N]c1ncccc1S", "bond_dissociation_enthalpy_kj_per_mol": 284.4}
{"bond": "C-N", "radicals_formed": "C[N]C + Sc1[c]nccc1", "bond_dissociation_enthalpy_kj_per_mol": 395.2}
{"bond": "C-S", "radicals_formed": "CN(C)c1[c]cccn1 + sulfanyl radical, [SH]", "bond_dissociation_enthalpy_kj_per_mol": 353.8}
{"bond": "C-H", "radicals_formed": "[CH2]N(C)c1ncccc1S + hydrogen atom, [H]", "bond_dissociation_enthalpy_kj_per_mol": 388.5}
{"bond": "C-H", "radicals_formed": "CN(C)c1n[c]ccc1S + hydrogen atom, [H]", "bond_dissociation_enthalpy_kj_per_mol": 450.7}
{"bond": "C-H", "radicals_formed": "CN(C)c1nc[c]cc1S + hydrogen atom, [H]", "bond_dissociation_enthalpy_kj_per_mol": 476.3}
{"bond": "C-H", "radicals_formed": "CN(C)c1ncc[c]c1S + hydrogen atom, [H]", "bond_dissociation_enthalpy_kj_per_mol": 470.7}
{"bond": "S-H", "radicals_formed": "CN(C)c1ncccc1[S] + hydrogen atom, [H]", "bond_dissociation_enthalpy_kj_per_mol": 327.8}

FC(F)(F)OCc1nnns1:

{"bond": "C-F", "radicals_formed": "fluorine atom, [F] + F[C](F)OCc1nnns1", "bond_dissociation_enthalpy_kj_per_mol": 535.5}
{"bond": "C-O", "radicals_formed": "F[C](F)F + [O]Cc1nnns1", "bond_dissociation_enthalpy_kj_per_mol": 430.4}
{"bond": "C-O", "radicals_formed": "[O]C(F)(F)F + [CH2]c1nnns1", "bond_dissociation_enthalpy_kj_per_mol": 353.1}
{"bond": "C-C", "radicals_formed": "[CH2]OC(F)(F)F + [c]1nnns1", "bond_dissociation_enthalpy_kj_per_mol": 438.8}
{"bond": "C-H", "radicals_formed": "FC(F)(F)O[CH]c1nnns1 + hydrogen atom, [H]", "bond_dissociation_enthalpy_kj_per_mol": 367.3}